## Geometry and vibrations, calculated (gas phase, Å, at the energy minimum)

### C#C[C@@H]1C[C@@H]1O, C5H6O

12
C5H6O
C -1.084 -0.203 -2.160
C -0.935 -0.217 -0.962
C -0.638 -0.255 0.441
C 0.089 0.927 1.068
C 0.826 -0.344 0.819
O 1.791 -0.405 -0.178
H -1.256 -0.178 -3.208
H -1.342 -0.794 1.057
H -0.178 1.189 2.080
H 0.317 1.747 0.405
H 1.068 -0.969 1.666
H 1.343 -0.497 -1.026

Vibrational wavenumbers, cm⁻¹: 139, 158, 225, 377, 403, 525, 616, 630, 670, 762, 797, 863, 977, 1028, 1054, 1116, 1127, 1153, 1235, 1361, 1370, 1425, 1487, 2170, 3152, 3180, 3191, 3253, 3462, 3769
Zero-point energy: 249.3 kJ/mol
Entropy at 298.15 K (vibrations below 60 cm^-1 counted as 60): 325.1 J/(mol K)
Rotational constants (GHz): 6.354, 3.105, 2.392

### C#C[C@@H]1C[C@H]1O, C5H6O

12
C5H6O
C 1.423 0.132 -2.283
C 0.654 -0.147 -1.397
C -0.246 -0.454 -0.321
C -1.113 0.648 0.270
C 0.024 0.115 1.054
O -0.317 -0.652 2.167
H 2.096 0.372 -3.069
H -0.688 -1.439 -0.329
H -2.098 0.353 0.596
H -1.024 1.632 -0.161
H 0.907 0.732 1.158
H 0.382 -1.292 2.315

Vibrational wavenumbers, cm⁻¹: 151, 170, 321, 374, 406, 484, 518, 613, 663, 801, 845, 915, 934, 1050, 1079, 1104, 1124, 1188, 1228, 1303, 1336, 1439, 1502, 2174, 3152, 3161, 3184, 3260, 3466, 3835
Zero-point energy: 249.9 kJ/mol
Entropy at 298.15 K (vibrations below 60 cm^-1 counted as 60): 322.7 J/(mol K)
Rotational constants (GHz): 10.307, 2.138, 1.943

### C1N[C@@H]2C[C@@H]3CC[C@H]3C[C@@H]2S1, C9H15NS

26
C9H15NS
C -2.284 1.101 -1.621
N -1.163 2.004 -1.475
C -0.227 1.417 -0.518
C 0.590 0.299 -1.186
C 1.292 -0.439 -0.076
C 2.013 -1.804 -0.093
C 1.421 -2.028 1.330
C 0.306 -1.046 0.915
C -0.402 0.010 1.721
C -1.062 0.985 0.725
S -2.599 0.298 0.016
H -2.056 0.321 -2.343
H -3.170 1.639 -1.944
H -1.505 2.880 -1.097
H 0.470 2.199 -0.204
H -0.073 -0.387 -1.718
H 1.256 0.754 -1.919
H 1.933 0.260 0.477
H 3.094 -1.818 -0.214
H 1.555 -2.484 -0.811
H 2.074 -1.597 2.090
H 1.139 -3.037 1.621
H -0.434 -1.609 0.338
H -1.155 -0.385 2.405
H 0.323 0.568 2.322
H -1.336 1.897 1.258

Vibrational wavenumbers, cm⁻¹: 100, 114, 199, 252, 277, 307, 341, 392, 412, 505, 511, 565, 614, 644, 714, 724, 778, 817, 832, 852, 911, 933, 936, 957, 970, 978, 1022, 1043, 1091, 1099, 1114, 1138, 1151, 1166, 1174, 1196, 1218, 1232, 1246, 1261, 1268, 1279, 1290, 1292, 1304, 1324, 1334, 1362, 1391, 1415, 1429, 1483, 1488, 1494, 1496, 1510, 1514, 2990, 3020, 3033, 3038, 3044, 3051, 3058, 3060, 3076, 3082, 3094, 3118, 3129, 3143, 3513
Zero-point energy: 609.5 kJ/mol
Entropy at 298.15 K (vibrations below 60 cm^-1 counted as 60): 392.7 J/(mol K)
Rotational constants (GHz): 1.887, 0.744, 0.637

### C1N[C@@H]2C[C@@H]3CC[C@H]3C[C@H]2S1, C9H15NS

26
C9H15NS
C 2.935 -1.817 0.209
N 2.544 -0.697 -0.618
C 1.105 -0.547 -0.464
C 0.491 0.637 -1.211
C -0.981 0.556 -0.862
C -2.130 1.572 -1.032
C -2.709 0.987 0.292
C -1.256 0.602 0.641
C -0.683 -0.587 1.387
C 0.811 -0.516 1.052
S 1.841 -1.852 1.720
H 3.975 -1.740 0.510
H 2.776 -2.749 -0.328
H 2.995 0.144 -0.274
H 0.654 -1.465 -0.859
H 0.923 1.578 -0.858
H 0.693 0.547 -2.279
H -1.364 -0.405 -1.226
H -2.739 1.518 -1.931
H -1.787 2.595 -0.880
H -3.319 0.108 0.087
H -3.241 1.655 0.965
H -0.780 1.511 1.027
H -0.842 -0.541 2.465
H -1.106 -1.526 1.022
H 1.194 0.432 1.443

Vibrational wavenumbers, cm⁻¹: 101, 122, 204, 254, 269, 312, 332, 361, 377, 478, 497, 524, 566, 643, 695, 772, 777, 822, 851, 874, 910, 932, 939, 956, 970, 1025, 1044, 1062, 1091, 1109, 1117, 1141, 1145, 1161, 1173, 1206, 1211, 1230, 1245, 1261, 1273, 1278, 1288, 1297, 1305, 1325, 1341, 1373, 1393, 1414, 1427, 1483, 1490, 1496, 1499, 1507, 1511, 2994, 3005, 3007, 3017, 3029, 3040, 3062, 3063, 3080, 3090, 3092, 3122, 3133, 3146, 3495
Zero-point energy: 609.1 kJ/mol
Entropy at 298.15 K (vibrations below 60 cm^-1 counted as 60): 394.6 J/(mol K)
Rotational constants (GHz): 2.222, 0.645, 0.524

### C1N[C@@H]2C[C@H]3CC[C@@H]3C[C@H]2S1, C9H15NS

26
C9H15NS
C 0.390 2.735 -2.037
N 1.318 1.913 -1.272
C 0.530 1.085 -0.371
C 1.384 0.127 0.483
C 0.545 -1.124 0.694
C 0.378 -1.992 1.960
C -1.106 -2.169 1.532
C -0.954 -0.829 0.780
C -1.558 -0.390 -0.547
C -0.429 0.337 -1.305
S -0.993 1.618 -2.469
H -0.017 3.576 -1.467
H 0.860 3.104 -2.946
H 1.964 2.500 -0.759
H -0.092 1.703 0.296
H 2.317 -0.086 -0.041
H 1.630 0.603 1.434
H 0.695 -1.810 -0.145
H 0.997 -2.880 2.066
H 0.448 -1.387 2.864
H -1.207 -3.000 0.834
H -1.865 -2.247 2.307
H -1.083 -0.032 1.520
H -2.409 0.277 -0.406
H -1.900 -1.245 -1.133
H 0.159 -0.385 -1.871

Vibrational wavenumbers, cm⁻¹: 84, 96, 197, 219, 238, 315, 331, 342, 386, 475, 495, 527, 561, 640, 694, 758, 785, 822, 853, 884, 917, 924, 951, 959, 971, 1028, 1047, 1053, 1082, 1112, 1130, 1137, 1147, 1148, 1170, 1209, 1212, 1234, 1242, 1258, 1261, 1280, 1289, 1299, 1315, 1327, 1337, 1375, 1389, 1401, 1415, 1438, 1489, 1495, 1499, 1510, 1521, 2931, 3000, 3014, 3029, 3036, 3046, 3058, 3060, 3067, 3090, 3099, 3109, 3120, 3130, 3511
Zero-point energy: 607.6 kJ/mol
Entropy at 298.15 K (vibrations below 60 cm^-1 counted as 60): 400.5 J/(mol K)
Rotational constants (GHz): 2.222, 0.654, 0.533